# Geometry (computed, isolated molecules, Å, at the energy minimum)

37
C14H14N6O3
H -5.12 2.46 -2.83
H 3.54 1.39 1.47
H 2.34 -0.04 2.87
H -6.10 1.08 -2.28
C 2.65 -3.88 2.32
H 1.03 2.35 0.38
C 1.29 -2.08 0.90
C -5.49 1.93 -1.95
C 1.54 -1.41 -1.35
C 3.36 -4.80 3.05
O 0.02 0.05 -0.16
N 2.15 1.00 -0.83
C -3.07 1.25 -1.60
H 0.85 -1.40 -2.18
H 1.81 1.36 -1.71
C 2.03 -3.08 1.66
H 3.07 -0.92 0.66
C -2.15 0.77 -0.69
H 0.29 -1.97 1.31
H 0.83 0.52 2.15
H -6.13 2.58 -1.36
H 2.67 2.86 -0.07
C 1.46 -0.18 -0.46
C 2.00 -0.73 0.84
N -3.72 0.68 0.98
C 1.88 0.31 1.95
C 2.07 2.01 0.24
O 1.19 -2.49 -0.48
H -2.78 1.48 -2.61
N 2.54 1.54 1.52
C -4.36 1.43 -1.11
C -0.73 0.55 -1.12
N -2.47 0.49 0.58
N -4.65 1.14 0.17
O -0.36 0.83 -2.24
H 2.56 -1.52 -1.71
N 3.96 -5.58 3.67

Structure: Cc1cc(C(=O)O[C@]23CO[C@@H](C#CC#N)[C@@H]2CNCN3)nnn1

31
C8H12BF2N3O4S
H 2.14 -2.51 -0.55
C 1.40 -3.23 -0.92
H 0.35 0.20 -1.56
H 1.88 -4.18 -1.10
H 0.55 2.65 2.75
H -0.49 4.10 -1.51
B 0.41 0.91 1.91
N 2.19 3.31 -0.01
C 0.49 2.21 -0.93
H 1.02 -2.86 -1.87
H -1.19 -2.54 1.11
C -0.51 -2.31 0.29
C -0.52 -0.05 1.04
F -3.20 -0.63 0.28
C 0.31 3.55 -1.06
F -2.93 0.07 -1.75
C -2.26 -0.43 -0.68
S -1.55 -2.00 -1.21
O 0.26 -1.18 0.64
H 1.79 -0.41 2.07
O 1.58 0.46 2.42
C -0.31 1.02 -1.29
O 1.65 2.01 -0.29
H -1.82 1.42 0.21
C -1.24 0.57 -0.16
N 1.39 4.16 -0.47
H 0.60 -3.86 0.86
N 0.29 -3.44 0.00
H -0.91 1.26 -2.17
O -0.06 2.14 2.21
H -1.30 -0.40 1.74

Structure: CN[C@H]1O[C@@H](B(O)O)[C@@H](Cc2cnno2)C(F)(F)S1

23
C8H12ClNO
H 1.01 -1.27 1.30
H 1.42 -2.91 -0.47
C 0.96 -1.96 -0.73
C -2.76 -0.33 0.97
H 2.37 -0.73 0.33
H 1.32 -1.68 -1.72
Cl -4.42 0.39 -1.10
C -0.87 0.27 0.11
O -1.42 -0.29 1.22
H -3.41 -0.74 1.72
H 0.67 0.47 -2.08
N -1.74 0.57 -0.80
C 1.01 1.07 -1.24
C 1.01 1.40 1.24
H 0.58 2.07 -1.35
C -2.95 0.19 -0.26
H 2.10 1.16 -1.28
H 0.52 2.37 1.13
C 0.61 0.46 0.09
H 2.08 1.55 1.22
H 0.73 0.98 2.20
C 1.29 -0.91 0.31
H -0.12 -2.12 -0.81

Structure: CCC(C)(C)c1nc(Cl)co1

30
C11H18O
C -0.12 0.79 1.39
H -0.96 1.09 -1.95
H -0.62 -1.12 -1.56
H -0.63 0.52 2.31
H -1.49 -1.45 2.06
C -1.08 -1.38 -0.61
H -0.95 2.70 1.41
H 0.47 -3.61 -0.12
H -0.16 3.35 -2.28
H 2.19 -0.38 -0.92
C 1.30 1.50 -0.93
C 0.35 2.51 -0.36
H 0.91 3.43 -0.12
H 1.88 1.81 -1.79
H 1.42 -2.41 -0.97
C 0.98 -2.66 -0.01
H -1.34 3.69 -1.01
O -1.52 1.86 -1.81
H -1.10 -3.09 1.57
C 0.75 -0.27 0.76
C 1.47 0.27 -0.44
C -0.68 -2.10 1.74
C -0.30 2.01 0.89
H 1.78 -2.79 0.71
H 0.04 -2.18 2.56
H -1.65 -2.30 -0.76
H 1.51 -0.55 1.51
C -0.01 -1.59 0.46
H -1.77 -0.59 -0.33
C -0.68 2.93 -1.41

Structure: CC(C)(C)[C@@H]1C=C[C@H](CO)C=C1

30
C11H18O
H 1.28 1.53 2.16
H -1.21 2.12 1.82
C -0.59 1.56 1.13
H -2.17 -3.10 -0.50
C 1.62 1.13 0.09
C -0.40 -0.12 -0.72
H 1.24 -2.30 -1.52
C -2.05 -2.01 -0.56
H -0.53 -1.54 1.68
C 0.88 1.85 1.18
H -0.14 -3.13 1.03
H 1.66 -0.15 -1.55
C 0.16 -2.43 -1.58
H -2.23 0.59 0.30
C 1.15 3.35 1.08
C -0.01 -2.06 0.88
H -0.05 -3.49 -1.49
H 2.23 3.53 1.19
H -2.62 -1.57 0.26
H 2.68 1.35 0.00
H -0.16 -2.10 -2.58
C -1.15 0.71 0.28
H -2.49 -1.68 -1.50
C 1.05 0.29 -0.77
O 0.66 3.91 -0.12
H 1.05 -1.83 0.95
H -0.83 0.07 -1.71
H 0.64 3.87 1.89
C -0.57 -1.65 -0.49
H 0.88 3.30 -0.83

Structure: CC(C)(C)[C@@H]1C=C[C@@H](CO)C=C1